**Reaction enthalpies from bond strengths, calculated (isolated molecules, 298.15 K, bond dissociation enthalpies in kJ/mol, ±2 kJ/mol)**

O=CC(=O)CCC(=O)C(=O)O + hydrogen chloride (Cl) → O=CC(=O)CC(Cl)C(=O)C(=O)O + hydrogen ([H][H])
Broken: C-H in O=CC(=O)CCC(=O)C(=O)O 387.2, Cl-H in hydrogen chloride (Cl) 431.1
Formed: C-Cl in O=CC(=O)CC(Cl)C(=O)C(=O)O 299.9, H-H in hydrogen ([H][H]) 435.4
ΔH = 818.3 - 735.3 = 83.0 kJ/mol

O=CCCC(=O)B(O)O + chlorine (ClCl) → hydrogen chloride (Cl) + O=C(Cl)CCC(=O)B(O)O
Broken: H-C in O=CCCC(=O)B(O)O 368.6, Cl-Cl in chlorine (ClCl) 242.0
Formed: H-Cl in hydrogen chloride (Cl) 431.1, C-Cl in O=C(Cl)CCC(=O)B(O)O 350.2
ΔH = 610.6 - 781.3 = -170.7 kJ/mol

O=CCCC(=O)Br + chlorine (ClCl) → O=CC(Cl)CC(=O)Br + hydrogen chloride (Cl)
Broken: C-H in O=CCCC(=O)Br 388.4, Cl-Cl in chlorine (ClCl) 242.0
Formed: C-Cl in O=CC(Cl)CC(=O)Br 307.9, H-Cl in hydrogen chloride (Cl) 431.1
ΔH = 630.4 - 739.0 = -108.6 kJ/mol

O=CCCC(=O)C(F)F + chlorine (ClCl) → O=C(CCl)C(F)F + O=CCCl
Broken: C-C in O=CCCC(=O)C(F)F 322.7, Cl-Cl in chlorine (ClCl) 242.0
Formed: C-Cl in O=C(CCl)C(F)F 306.5, C-Cl in O=CCCl 312.3
ΔH = 564.7 - 618.8 = -54.1 kJ/mol

O=CCCC(=O)C=O + hydrogen bromide (Br) → O=CCCBr + glyoxal (O=CC=O)
Broken: C-C in O=CCCC(=O)C=O 353.7, Br-H in hydrogen bromide (Br) 364.7
Formed: C-Br in O=CCCBr 293.5, C-H in glyoxal (O=CC=O) 366.6
ΔH = 718.4 - 660.1 = 58.3 kJ/mol